## Geometry and vibrations, computed (gas phase, Å, at the energy minimum)

### O=C(Cc1ncno1)N[C@@H]1CC[C@H]2CSCC[C@@H]21, C12H17N3O2S

35
O=C(Cc1ncno1)N[C@@H]1CC[C@H]2CSCC[C@@H]21
C 1.7007 -1.5208 1.7975
H 1.1782 -0.8179 -0.1570
H 2.8939 2.6077 -1.3719
H -2.8716 1.2418 -0.0812
O -1.0298 -2.1315 -2.2305
C -0.3955 0.6568 1.6456
C -0.7665 -0.9442 -2.2081
N 3.2887 0.9780 -2.5889
C -1.8411 1.1080 1.8528
H 2.6385 -1.9702 1.4747
H -1.9437 2.1909 1.9031
C 2.4997 1.8001 -1.9634
O 2.3940 0.0954 -3.2121
H 0.0761 1.2749 0.8719
H 0.6232 1.7054 3.2503
C -0.5748 -0.7551 1.0881
H -0.6688 0.3686 -3.9056
C 0.4924 0.6912 2.8729
C 0.0070 -0.2906 -3.3609
H -2.2093 0.7002 2.7967
N 1.1583 1.5518 -2.1173
H 0.3419 -1.0837 -4.0207
H 1.2871 -2.1460 2.5914
H -0.7201 0.8294 -1.2479
H -1.0098 -1.3648 1.8924
C -2.6136 0.4913 0.6645
H 0.5164 -2.4053 0.2318
S 2.1562 0.0847 2.4967
H -2.1873 -1.5015 -0.1889
C 1.1683 0.5022 -2.8839
N -1.1394 -0.0894 -1.2286
C -1.6790 -0.5676 0.0349
H 0.0574 0.0868 3.6733
H -3.5455 0.0343 0.9912
C 0.7179 -1.4111 0.6369

Frequencies (harmonic, cm-1): 6, 25, 35, 54, 70, 93, 115, 178, 190, 238, 263, 276, 304, 317, 345, 361, 397, 420, 455, 514, 563, 624, 635, 647, 664, 682, 717, 737, 763, 794, 805, 827, 852, 900, 908, 917, 921, 940, 958, 974, 982, 1000, 1010, 1020, 1030, 1076, 1084, 1090, 1113, 1141, 1152, 1160, 1190, 1197, 1224, 1237, 1244, 1260, 1262, 1284, 1292, 1296, 1307, 1316, 1321, 1327, 1342, 1360, 1376, 1387, 1399, 1410, 1469, 1469, 1475, 1486, 1493, 1512, 1522, 1582, 1616, 1757, 2979, 3003, 3028, 3031, 3039, 3042, 3069, 3079, 3081, 3095, 3098, 3109, 3116, 3127, 3166, 3276, 3555
Zero-point energy: 7.913 eV
Entropy at 298.15 K (vibrations below 60 cm^-1 counted as 60): 539.9 J/(mol K)
Rotational constants (GHz): 0.490, 0.323, 0.248

### O=C[C@@H](C[C@@H]1CO1)c1ccc(F)cc1, C11H11FO2

25
O=C[C@@H](C[C@@H]1CO1)c1ccc(F)cc1
F -0.4667 1.8939 4.1961
C -2.1358 -0.8133 -1.2227
C -0.5279 1.2517 3.0191
C -0.0379 -0.6655 1.6924
H 3.7361 -0.2613 -2.0507
H 1.9087 0.4526 -0.4963
C -1.1500 1.8742 1.9517
C -1.2078 1.2021 0.7374
H -0.0796 0.8982 -1.9648
C 0.0312 -0.0082 2.9159
O 2.2098 -1.5002 -1.2395
H 2.4833 -0.8674 -3.2507
H -1.5777 2.8573 2.0781
H 0.1136 -0.6703 -2.7313
O -2.5294 -0.3125 -2.2476
C -0.7015 -0.7703 -0.7478
C 0.2201 -0.1360 -1.7872
H -2.8350 -1.3314 -0.5424
C 2.7247 -0.6019 -2.2293
C -0.6536 -0.0712 0.5927
H 0.5075 -0.4557 3.7754
C 1.6487 -0.1841 -1.3355
H -1.6918 1.6764 -0.1072
H 0.4036 -1.6476 1.5884
H -0.3926 -1.8092 -0.5941

Frequencies (harmonic, cm-1): 31, 40, 61, 69, 119, 140, 186, 216, 258, 312, 378, 418, 423, 426, 493, 515, 558, 638, 677, 722, 738, 798, 835, 841, 853, 878, 906, 937, 960, 974, 981, 1033, 1036, 1084, 1106, 1114, 1147, 1165, 1179, 1180, 1218, 1238, 1268, 1272, 1295, 1312, 1323, 1352, 1368, 1415, 1452, 1460, 1476, 1536, 1552, 1642, 1658, 1774, 2934, 3036, 3056, 3105, 3114, 3135, 3175, 3186, 3209, 3216, 3218
Zero-point energy: 5.357 eV
Entropy at 298.15 K (vibrations below 60 cm^-1 counted as 60): 475.6 J/(mol K)
Rotational constants (GHz): 0.994, 0.431, 0.339

### COCC[C@@H](C#N)COC, C7H13NO2

23
COCC[C@@H](C#N)COC
H -0.0538 -0.0483 -1.2399
H -2.4450 -0.2427 0.6470
C -0.5331 -0.4364 -0.3406
H 4.0210 -0.1919 -1.4707
H -3.7308 1.8697 -1.0252
H -3.6446 1.8349 0.7505
H 4.2768 -0.2869 0.2855
H 3.6283 -1.6887 -0.5955
C -0.6110 -1.8947 -0.4704
H -0.1628 -0.4191 1.7837
C 3.6309 -0.5963 -0.5416
C -3.1173 2.1351 -0.1596
H -2.5339 -0.2022 -1.1238
O 2.3239 -0.0952 -0.3786
H -2.9600 3.2090 -0.1464
H 2.2954 -0.2714 1.6776
H 0.3373 1.0397 0.9252
N -0.6799 -3.0471 -0.5398
O -1.8467 1.5272 -0.2328
C -1.9470 0.1265 -0.2588
H 1.7158 -1.6857 0.7814
C 1.7230 -0.5886 0.7983
C 0.3137 -0.0470 0.8743

Frequencies (harmonic, cm-1): 34, 69, 88, 100, 104, 137, 164, 230, 230, 283, 285, 318, 324, 444, 525, 539, 616, 791, 861, 949, 974, 1016, 1055, 1099, 1130, 1140, 1172, 1180, 1187, 1189, 1212, 1237, 1257, 1259, 1301, 1322, 1358, 1388, 1425, 1434, 1483, 1484, 1486, 1501, 1501, 1513, 1514, 1530, 1532, 2291, 2982, 2984, 2999, 3001, 3021, 3026, 3054, 3056, 3059, 3088, 3125, 3144, 3148
Zero-point energy: 5.390 eV
Entropy at 298.15 K (vibrations below 60 cm^-1 counted as 60): 456.4 J/(mol K)
Rotational constants (GHz): 1.846, 0.697, 0.553

### CSc1nc(CO)c[nH]1, C5H8N2OS

17
CSc1nc(CO)c[nH]1
H 0.3356 -2.0698 -1.9671
N -1.0795 -0.3808 1.6014
H 2.6043 1.3090 0.6381
H -1.4754 -0.3235 2.5213
C -0.5982 -1.5152 -1.8364
N 0.2467 0.0537 -0.1137
H -1.4270 -2.2035 -1.9884
H 2.5376 2.8949 1.4509
C -0.6503 -0.9425 -0.4640
O -0.7070 -0.5052 -2.8267
H -2.2944 -1.9113 0.6906
C 1.9613 2.1299 0.9372
C -1.4802 -1.2197 0.5789
S 0.7384 1.5583 2.1252
C -0.0456 0.3625 1.1267
H -0.1353 0.2128 -2.5409
H 1.4690 2.5505 0.0668

Frequencies (harmonic, cm-1): 34, 57, 121, 147, 169, 228, 298, 360, 388, 444, 480, 493, 648, 695, 738, 744, 779, 972, 988, 988, 1007, 1017, 1067, 1105, 1190, 1235, 1293, 1350, 1360, 1363, 1433, 1458, 1464, 1484, 1512, 1520, 1628, 3017, 3066, 3108, 3166, 3172, 3282, 3674, 3812
Zero-point energy: 3.630 eV
Entropy at 298.15 K (vibrations below 60 cm^-1 counted as 60): 408.6 J/(mol K)
Rotational constants (GHz): 2.681, 0.863, 0.675